Bond strengths, calculated (isolated molecules, 298.15 K, some bonds left out, from a machine-learned potential, ±0.02 eV):

CC(=O)c1ncc(C2CC2)cn1

bond: radicals formed | bond dissociation enthalpy (eV)
- C-C: methyl radical, [CH3] + O=[C]c1ncc(C2CC2)cn1 | 3.755
- C-C: acetyl radical, C[C]=O + [c]1ncc(C2CC2)cn1 | 3.979
- C-C: CC(=O)c1nc[c]cn1 + [CH]1CC1 | 4.998
- C-H: [CH2]C(=O)c1ncc(C2CC2)cn1 + hydrogen atom, [H] | 4.142
- C-H: CC(=O)c1n[c]c(C2CC2)cn1 + hydrogen atom, [H] | 4.544
- C-H: CC(=O)c1ncc([C]2CC2)cn1 + hydrogen atom, [H] | 4.219
- C-H: CC(=O)c1ncc(C2[CH]C2)cn1 + hydrogen atom, [H] | 4.713

CS(=O)(=O)C1OC1c1ccco1

- C-S: methyl radical, [CH3] + O=[S](=O)C1OC1c1ccco1 | 3.163
- C-S: C[S](=O)=O + [CH]1OC1c1ccco1 | 3.213
- C-C: CS(=O)(=O)C1[CH]O1 + [c]1ccco1 | 5.153
- C-H: [CH2]S(=O)(=O)C1OC1c1ccco1 + hydrogen atom, [H] | 4.541
- C-H: CS(=O)(=O)[C]1OC1c1ccco1 + hydrogen atom, [H] | 4.528
- C-H: CS(=O)(=O)C1O[C]1c1ccco1 + hydrogen atom, [H] | 4.313
- C-H: CS(=O)(=O)C1OC1c1[c]cco1 + hydrogen atom, [H] | 5.228
- C-H: CS(=O)(=O)C1OC1c1c[c]co1 + hydrogen atom, [H] | 5.221
- C-H: CS(=O)(=O)C1OC1c1cc[c]o1 + hydrogen atom, [H] | 5.214

COC(Cc1ccc(C)cc1)=NCCN

- C-O: methyl radical, [CH3] + Cc1ccc(CC([O])=NCCN)cc1 | 3.144
- C-O: methoxy radical, C[O] + Cc1ccc(C[C]=NCCN)cc1 | 4.170
- C-C: CO[C]=NCCN + [CH2]c1ccc(C)cc1 | 3.532
- C-C: [CH2]C(=NCCN)OC + Cc1cc[c]cc1 | 4.170
- C-C: COC(Cc1cc[c]cc1)=NCCN + methyl radical, [CH3] | 4.480
- C-N: COC(=[N])Cc1ccc(C)cc1 + [CH2]CN | 3.542
- C-C: [CH2]N=C(Cc1ccc(C)cc1)OC + [CH2]N | 3.165
- C-N: [CH2]CN=C(Cc1ccc(C)cc1)OC + amino radical, [NH2] | 3.791
- C-H: [CH2]OC(Cc1ccc(C)cc1)=NCCN + hydrogen atom, [H] | 4.263
- C-H: COC([CH]c1ccc(C)cc1)=NCCN + hydrogen atom, [H] | 3.670
- C-H: COC(Cc1[c]cc(C)cc1)=NCCN + hydrogen atom, [H] | 4.876
- C-H: [CH2]c1ccc(CC(=NCCN)OC)cc1 + hydrogen atom, [H] | 3.875
- C-H: COC(Cc1ccc(C)cc1)=N[CH]CN + hydrogen atom, [H] | 3.839
- C-H: COC(Cc1ccc(C)cc1)=NC[CH]N + hydrogen atom, [H] | 3.999
- N-H: COC(Cc1ccc(C)cc1)=NCC[NH] + hydrogen atom, [H] | 4.337

C=CC(OC=C[Si](C)(C)C)C1CC1

- C-C: vinyl radical, [CH]=C + C[Si](C)(C)C=CO[CH]C1CC1 | 4.153
- C-O: C=C[CH]C1CC1 + C[Si](C)(C)C=C[O] | 2.152
- C-O: C=CC([O])C1CC1 + [CH]=C[Si](C)(C)C | 4.334
- C-Si: [CH]=COC(C=C)C1CC1 + C[Si](C)C | 4.583
- C-Si: C=CC(OC=C[Si](C)C)C1CC1 + methyl radical, [CH3] | 3.971
- C-C: C=C[CH]OC=C[Si](C)(C)C + [CH]1CC1 | 3.575
- C-H: [CH]=CC(OC=C[Si](C)(C)C)C1CC1 + hydrogen atom, [H] | 4.845
- C-H: C=[C]C(OC=C[Si](C)(C)C)C1CC1 + hydrogen atom, [H] | 4.723
- C-H: C=C[C](OC=C[Si](C)(C)C)C1CC1 + hydrogen atom, [H] | 3.509
- C-H: C=CC(O[C]=C[Si](C)(C)C)C1CC1 + hydrogen atom, [H] | 4.624
- C-H: C=CC(OC=[C][Si](C)(C)C)C1CC1 + hydrogen atom, [H] | 4.530
- C-H: [CH2][Si](C)(C)C=COC(C=C)C1CC1 + hydrogen atom, [H] | 4.383
- C-H: C=CC(OC=C[Si](C)(C)C)[C]1CC1 + hydrogen atom, [H] | 4.668
- C-H: C=CC(OC=C[Si](C)(C)C)C1[CH]C1 + hydrogen atom, [H] | 4.725